## Bond lengths and angles (computed, isolated molecules, atoms numbered as in the SMILES, hydrogens last)

### C=CCC(=O)SCC

| bond | length (Å) |
| --- | --- |
| C1=C2 | 1.331 |
| C2-C3 | 1.499 |
| C3-C4 | 1.516 |
| C4=O5 | 1.207 |
| C4-S6 | 1.767 |
| S6-C7 | 1.806 |
| C7-C8 | 1.518 |

| angle | value (degrees) |
| --- | --- |
| C1-C2-C3 | 123.5 |
| C2-C3-C4 | 110.2 |
| C3-C4-O5 | 123.0 |
| C3-C4-S6 | 113.4 |
| O5-C4-S6 | 123.6 |
| C4-S6-C7 | 99.5 |
| S6-C7-C8 | 112.8 |

### C=CCC(=O)SCS

| bond | length (Å) |
| --- | --- |
| C1=C2 | 1.331 |
| C2-C3 | 1.500 |
| C3-C4 | 1.514 |
| C4=O5 | 1.208 |
| C4-S6 | 1.766 |
| S6-C7 | 1.804 |
| C7-S8 | 1.803 |

| angle | value (degrees) |
| --- | --- |
| C1-C2-C3 | 123.4 |
| C2-C3-C4 | 110.0 |
| C3-C4-O5 | 123.2 |
| C3-C4-S6 | 113.6 |
| O5-C4-S6 | 123.2 |
| C4-S6-C7 | 98.7 |
| S6-C7-S8 | 115.7 |

### C=CCC(=O)SCc1ccc([N+](=O)[O-])cc1

| bond | length (Å) |
| --- | --- |
| C1=C2 | 1.331 |
| C2-C3 | 1.501 |
| C3-C4 | 1.515 |
| C4=O5 | 1.207 |
| C4-S6 | 1.772 |
| S6-C7 | 1.814 |
| C7-C8 | 1.500 |
| C8:C9 | 1.396 |
| C9:C10 | 1.387 |
| C10:C11 | 1.386 |
| C11-N12 | 1.468 |
| N12=O13 | 1.223 |
| N12-O14 | 1.222 |
| C11:C15 | 1.386 |
| C15:C16 | 1.388 |
| C16:C8 | 1.396 |

| angle | value (degrees) |
| --- | --- |
| C1-C2-C3 | 123.5 |
| C2-C3-C4 | 109.4 |
| C3-C4-O5 | 123.2 |
| C3-C4-S6 | 113.0 |
| O5-C4-S6 | 123.7 |
| C4-S6-C7 | 99.6 |
| S6-C7-C8 | 112.3 |
| C7-C8-C9 | 120.2 |
| C7-C8-C16 | 120.4 |
| C9-C8-C16 | 119.4 |
| C8-C9-C10 | 120.8 |
| C9-C10-C11 | 118.3 |
| C10-C11-N12 | 118.8 |
| C10-C11-C15 | 122.3 |

### C=CCCC(=O)SC

| bond | length (Å) |
| --- | --- |
| C1=C2 | 1.332 |
| C2-C3 | 1.497 |
| C3-C4 | 1.532 |
| C4-C5 | 1.512 |
| C5=O6 | 1.208 |
| C5-S7 | 1.765 |
| S7-C8 | 1.797 |

| angle | value (degrees) |
| --- | --- |
| C1-C2-C3 | 124.1 |
| C2-C3-C4 | 111.6 |
| C3-C4-C5 | 110.5 |
| C4-C5-O6 | 123.1 |
| C4-C5-S7 | 114.1 |
| O6-C5-S7 | 122.8 |
| C5-S7-C8 | 98.7 |

### C=CCCC(=O)SCO

| bond | length (Å) |
| --- | --- |
| C1=C2 | 1.332 |
| C2-C3 | 1.497 |
| C3-C4 | 1.532 |
| C4-C5 | 1.510 |
| C5=O6 | 1.214 |
| C5-S7 | 1.762 |
| S7-C8 | 1.826 |
| C8-O9 | 1.390 |

| angle | value (degrees) |
| --- | --- |
| C1-C2-C3 | 124.1 |
| C2-C3-C4 | 111.5 |
| C3-C4-C5 | 110.7 |
| C4-C5-O6 | 122.7 |
| C4-C5-S7 | 114.8 |
| O6-C5-S7 | 122.5 |
| C5-S7-C8 | 97.2 |
| S7-C8-O9 | 113.6 |